Enthalpies of homolysis, computed (gas phase, 298.15 K, some bonds left out, ±0.5 kcal/mol)

**CC(=O)C(N)C(=O)NCC1CC1**

{"bond": "C-C", "radicals_formed": "methyl radical ([CH3]) + NC([C]=O)C(=O)NCC1CC1", "enthalpy_of_homolysis_kcal_per_mol": 89.1}
{"bond": "C-C", "radicals_formed": "acetyl radical (C[C]=O) + N[CH]C(=O)NCC1CC1", "enthalpy_of_homolysis_kcal_per_mol": 69.4}
{"bond": "C-N", "radicals_formed": "CC(=O)[CH]C(=O)NCC1CC1 + amino radical ([NH2])", "enthalpy_of_homolysis_kcal_per_mol": 80.0}
{"bond": "C-N", "radicals_formed": "CC(=O)C(N)[C]=O + [NH]CC1CC1", "enthalpy_of_homolysis_kcal_per_mol": 102.6}
{"bond": "C-N", "radicals_formed": "CC(=O)C(N)C([NH])=O + [CH2]C1CC1", "enthalpy_of_homolysis_kcal_per_mol": 97.0}
{"bond": "C-C", "radicals_formed": "[CH2]NC(=O)C(N)C(C)=O + [CH]1CC1", "enthalpy_of_homolysis_kcal_per_mol": 92.2}
{"bond": "C-H", "radicals_formed": "[CH2]C(=O)C(N)C(=O)NCC1CC1 + hydrogen atom ([H])", "enthalpy_of_homolysis_kcal_per_mol": 95.7}
{"bond": "C-H", "radicals_formed": "CC(=O)[C](N)C(=O)NCC1CC1 + hydrogen atom ([H])", "enthalpy_of_homolysis_kcal_per_mol": 78.4}
{"bond": "N-H", "radicals_formed": "CC(=O)C([NH])C(=O)NCC1CC1 + hydrogen atom ([H])", "enthalpy_of_homolysis_kcal_per_mol": 102.3}
{"bond": "N-H", "radicals_formed": "CC(=O)C(N)C(=O)[N]CC1CC1 + hydrogen atom ([H])", "enthalpy_of_homolysis_kcal_per_mol": 112.2}
{"bond": "C-H", "radicals_formed": "CC(=O)C(N)C(=O)N[CH]C1CC1 + hydrogen atom ([H])", "enthalpy_of_homolysis_kcal_per_mol": 93.7}
{"bond": "C-H", "radicals_formed": "CC(=O)C(N)C(=O)NC[C]1CC1 + hydrogen atom ([H])", "enthalpy_of_homolysis_kcal_per_mol": 107.0}
{"bond": "C-H", "radicals_formed": "CC(=O)C(N)C(=O)NCC1[CH]C1 + hydrogen atom ([H])", "enthalpy_of_homolysis_kcal_per_mol": 109.0}

**CC(=O)C(N)C(=O)NCC=O**

{"bond": "C-C", "radicals_formed": "methyl radical ([CH3]) + NC([C]=O)C(=O)NCC=O", "enthalpy_of_homolysis_kcal_per_mol": 88.4}
{"bond": "C-C", "radicals_formed": "acetyl radical (C[C]=O) + N[CH]C(=O)NCC=O", "enthalpy_of_homolysis_kcal_per_mol": 71.8}
{"bond": "C-N", "radicals_formed": "CC(=O)[CH]C(=O)NCC=O + amino radical ([NH2])", "enthalpy_of_homolysis_kcal_per_mol": 80.7}
{"bond": "C-N", "radicals_formed": "CC(=O)C(N)[C]=O + [NH]CC=O", "enthalpy_of_homolysis_kcal_per_mol": 102.3}
{"bond": "C-N", "radicals_formed": "CC(=O)C(N)C([NH])=O + [CH2]C=O", "enthalpy_of_homolysis_kcal_per_mol": 92.0}
{"bond": "C-C", "radicals_formed": "[CH2]NC(=O)C(N)C(C)=O + formyl radical ([CH]=O)", "enthalpy_of_homolysis_kcal_per_mol": 76.2}
{"bond": "C-H", "radicals_formed": "[CH2]C(=O)C(N)C(=O)NCC=O + hydrogen atom ([H])", "enthalpy_of_homolysis_kcal_per_mol": 96.2}
{"bond": "C-H", "radicals_formed": "CC(=O)[C](N)C(=O)NCC=O + hydrogen atom ([H])", "enthalpy_of_homolysis_kcal_per_mol": 77.2}
{"bond": "N-H", "radicals_formed": "CC(=O)C([NH])C(=O)NCC=O + hydrogen atom ([H])", "enthalpy_of_homolysis_kcal_per_mol": 102.4}
{"bond": "N-H", "radicals_formed": "CC(=O)C(N)C(=O)[N]CC=O + hydrogen atom ([H])", "enthalpy_of_homolysis_kcal_per_mol": 113.3}
{"bond": "C-H", "radicals_formed": "CC(=O)C(N)C(=O)N[CH]C=O + hydrogen atom ([H])", "enthalpy_of_homolysis_kcal_per_mol": 80.2}
{"bond": "C-H", "radicals_formed": "CC(=O)C(N)C(=O)NC[C]=O + hydrogen atom ([H])", "enthalpy_of_homolysis_kcal_per_mol": 90.0}

**CC(=O)C(N)C(=O)NCCO**

{"bond": "C-C", "radicals_formed": "methyl radical ([CH3]) + NC([C]=O)C(=O)NCCO", "enthalpy_of_homolysis_kcal_per_mol": 89.0}
{"bond": "C-C", "radicals_formed": "acetyl radical (C[C]=O) + N[CH]C(=O)NCCO", "enthalpy_of_homolysis_kcal_per_mol": 72.9}
{"bond": "C-N", "radicals_formed": "CC(=O)[CH]C(=O)NCCO + amino radical ([NH2])", "enthalpy_of_homolysis_kcal_per_mol": 79.8}
{"bond": "C-N", "radicals_formed": "CC(=O)C(N)[C]=O + [NH]CCO", "enthalpy_of_homolysis_kcal_per_mol": 102.6}
{"bond": "C-N", "radicals_formed": "CC(=O)C(N)C([NH])=O + [CH2]CO", "enthalpy_of_homolysis_kcal_per_mol": 101.5}
{"bond": "C-C", "radicals_formed": "[CH2]NC(=O)C(N)C(C)=O + [CH2]O", "enthalpy_of_homolysis_kcal_per_mol": 81.7}
{"bond": "C-O", "radicals_formed": "[CH2]CNC(=O)C(N)C(C)=O + hydroxyl radical ([OH])", "enthalpy_of_homolysis_kcal_per_mol": 96.8}
{"bond": "C-H", "radicals_formed": "[CH2]C(=O)C(N)C(=O)NCCO + hydrogen atom ([H])", "enthalpy_of_homolysis_kcal_per_mol": 95.7}
{"bond": "C-H", "radicals_formed": "CC(=O)[C](N)C(=O)NCCO + hydrogen atom ([H])", "enthalpy_of_homolysis_kcal_per_mol": 78.9}
{"bond": "N-H", "radicals_formed": "CC(=O)C([NH])C(=O)NCCO + hydrogen atom ([H])", "enthalpy_of_homolysis_kcal_per_mol": 102.4}
{"bond": "N-H", "radicals_formed": "CC(=O)C(N)C(=O)[N]CCO + hydrogen atom ([H])", "enthalpy_of_homolysis_kcal_per_mol": 111.2}
{"bond": "C-H", "radicals_formed": "CC(=O)C(N)C(=O)N[CH]CO + hydrogen atom ([H])", "enthalpy_of_homolysis_kcal_per_mol": 93.8}
{"bond": "C-H", "radicals_formed": "CC(=O)C(N)C(=O)NC[CH]O + hydrogen atom ([H])", "enthalpy_of_homolysis_kcal_per_mol": 92.6}
{"bond": "O-H", "radicals_formed": "CC(=O)C(N)C(=O)NCC[O] + hydrogen atom ([H])", "enthalpy_of_homolysis_kcal_per_mol": 107.2}

**CC(=O)C(N)C(=O)NCCc1ccccc1**

{"bond": "C-C", "radicals_formed": "methyl radical ([CH3]) + NC([C]=O)C(=O)NCCc1ccccc1", "enthalpy_of_homolysis_kcal_per_mol": 88.1}
{"bond": "C-C", "radicals_formed": "acetyl radical (C[C]=O) + N[CH]C(=O)NCCc1ccccc1", "enthalpy_of_homolysis_kcal_per_mol": 69.1}
{"bond": "C-N", "radicals_formed": "CC(=O)[CH]C(=O)NCCc1ccccc1 + amino radical ([NH2])", "enthalpy_of_homolysis_kcal_per_mol": 80.6}
{"bond": "C-N", "radicals_formed": "CC(=O)C(N)[C]=O + [NH]CCc1ccccc1", "enthalpy_of_homolysis_kcal_per_mol": 103.9}
{"bond": "C-N", "radicals_formed": "CC(=O)C(N)C([NH])=O + [CH2]Cc1ccccc1", "enthalpy_of_homolysis_kcal_per_mol": 101.5}
{"bond": "C-C", "radicals_formed": "[CH2]NC(=O)C(N)C(C)=O + benzyl radical ([CH2]c1ccccc1)", "enthalpy_of_homolysis_kcal_per_mol": 72.3}
{"bond": "C-C", "radicals_formed": "[CH2]CNC(=O)C(N)C(C)=O + phenyl radical ([c]1ccccc1)", "enthalpy_of_homolysis_kcal_per_mol": 105.0}
{"bond": "C-H", "radicals_formed": "[CH2]C(=O)C(N)C(=O)NCCc1ccccc1 + hydrogen atom ([H])", "enthalpy_of_homolysis_kcal_per_mol": 95.8}
{"bond": "C-H", "radicals_formed": "CC(=O)[C](N)C(=O)NCCc1ccccc1 + hydrogen atom ([H])", "enthalpy_of_homolysis_kcal_per_mol": 74.9}
{"bond": "N-H", "radicals_formed": "CC(=O)C([NH])C(=O)NCCc1ccccc1 + hydrogen atom ([H])", "enthalpy_of_homolysis_kcal_per_mol": 102.2}
{"bond": "N-H", "radicals_formed": "CC(=O)C(N)C(=O)[N]CCc1ccccc1 + hydrogen atom ([H])", "enthalpy_of_homolysis_kcal_per_mol": 111.9}
{"bond": "C-H", "radicals_formed": "CC(=O)C(N)C(=O)N[CH]Cc1ccccc1 + hydrogen atom ([H])", "enthalpy_of_homolysis_kcal_per_mol": 93.5}
{"bond": "C-H", "radicals_formed": "CC(=O)C(N)C(=O)NC[CH]c1ccccc1 + hydrogen atom ([H])", "enthalpy_of_homolysis_kcal_per_mol": 89.7}
{"bond": "C-H", "radicals_formed": "CC(=O)C(N)C(=O)NCCc1[c]cccc1 + hydrogen atom ([H])", "enthalpy_of_homolysis_kcal_per_mol": 112.3}
{"bond": "C-H", "radicals_formed": "CC(=O)C(N)C(=O)NCCc1c[c]ccc1 + hydrogen atom ([H])", "enthalpy_of_homolysis_kcal_per_mol": 112.4}
{"bond": "C-H", "radicals_formed": "CC(=O)C(N)C(=O)NCCc1cc[c]cc1 + hydrogen atom ([H])", "enthalpy_of_homolysis_kcal_per_mol": 112.8}